**Conformers (calculated, isolated molecules, atoms numbered as in the SMILES, hydrogens last, ±0.4 kJ/mol)**

**C=C[C@@H]1CCC[C@H](OP(=O)(OC)OC)C1**

conformer: shape, ΔE (kJ/mol)
- 1: C1-C2-C3-C4 -118°; C6-C7-O8-P9 95°; C7-O8-P9-O10 -44°; O8-P9-O11-C12 -170°; O8-P9-O13-C14 84°; C2 on C3 equatorial; O8 on C7 equatorial, 0.00
- 2: C1-C2-C3-C4 122°; C6-C7-O8-P9 152°; C7-O8-P9-O10 -32°; O8-P9-O11-C12 80°; O8-P9-O13-C14 -174°; C2 on C3 equatorial; O8 on C7 equatorial, 0.87
- 3: C1-C2-C3-C4 2°; C6-C7-O8-P9 97°; C7-O8-P9-O10 -44°; O8-P9-O11-C12 83°; O8-P9-O13-C14 -171°; C2 on C3 equatorial; O8 on C7 equatorial, 1.51
- 4: C1-C2-C3-C4 -120°; C6-C7-O8-P9 130°; C7-O8-P9-O10 177°; O8-P9-O11-C12 -177°; O8-P9-O13-C14 91°; C2 on C3 equatorial; O8 on C7 equatorial, 3.58
- 5: C1-C2-C3-C4 2°; C6-C7-O8-P9 100°; C7-O8-P9-O10 -48°; O8-P9-O11-C12 -166°; O8-P9-O13-C14 -49°; C2 on C3 equatorial; O8 on C7 equatorial, 4.60

**C[S@@](=O)[C@H]1CC[C@@H](C2CCC2)C1=O**

- 1: C1-S2-C4-C5 178°; C6-C7-C8-C9 -171°, 0.00
- 2: C1-S2-C4-C5 -179°; C6-C7-C8-C9 -176°, 0.91
- 3: C1-S2-C4-C5 -177°; C6-C7-C8-C9 -50°, 1.23
- 4: C1-S2-C4-C5 -179°; C6-C7-C8-C9 72°, 3.85
- 5: C1-S2-C4-C5 -176°; C6-C7-C8-C9 178°, 7.65

**C=CO[C@@H](/C=C/OC(F)(F)F)c1cccs1**

- 1: C1-C2-O3-C4 3°; C2-O3-C4-C5 161°; O3-C4-C5-C6 129°; C5-C6-O7-C8 175°; C6-O7-C8-F9 -179°, 0.00
- 2: C1-C2-O3-C4 -8°; C2-O3-C4-C5 83°; O3-C4-C5-C6 7°; C5-C6-O7-C8 179°; C6-O7-C8-F9 -61°, 3.73
- 3: C1-C2-O3-C4 -172°; C2-O3-C4-C5 172°; O3-C4-C5-C6 0°; C5-C6-O7-C8 -175°; C6-O7-C8-F9 -60°, 4.86
- 4: C1-C2-O3-C4 -1°; C2-O3-C4-C5 78°; O3-C4-C5-C6 133°; C5-C6-O7-C8 172°; C6-O7-C8-F9 61°, 4.99
- 5: C1-C2-O3-C4 1°; C2-O3-C4-C5 164°; O3-C4-C5-C6 0°; C5-C6-O7-C8 -2°; C6-O7-C8-F9 61°, 6.57